# Bonds broken and formed (computed, gas phase, 298.15 K, bond dissociation enthalpies in kcal/mol, from a machine-learned potential, ±0.5 kcal/mol)

NC(=O)c1cnc(C=O)nc1 + BrBr (bromine) → NC(=O)c1cnc(Br)nc1 + O=CBr; broken C-C in NC(=O)c1cnc(C=O)nc1 91.3, Br-Br in BrBr (bromine) 46.0; formed C-Br in NC(=O)c1cnc(Br)nc1 77.8, C-Br in O=CBr 67.7; ΔH 137.3 - 145.5 = -8.2 kcal/mol

CC(=O)CC(N)Cc1ccccc1 + CCl (chloromethane) → C (methane) + CC(=O)CC(N)Cc1ccc(Cl)cc1; broken H-C in CC(=O)CC(N)Cc1ccccc1 112.9, C-Cl in CCl (chloromethane) 83.6; formed H-C in C (methane) 104.7, C-Cl in CC(=O)CC(N)Cc1ccc(Cl)cc1 97.1; ΔH 196.5 - 201.8 = -5.3 kcal/mol

CC(=O)NC(C)Br + C (methane) → CNC(C)Br + CC=O (acetaldehyde); broken N-C in CC(=O)NC(C)Br 95.6, C-H in C (methane) 104.7; formed N-C in CNC(C)Br 86.9, C-H in CC=O (acetaldehyde) 89.1; ΔH 200.3 - 176.0 = 24.3 kcal/mol

CCC(N)=O + CCl (chloromethane) → CCC(=O)NC + Cl (hydrogen chloride); broken N-H in CCC(N)=O 111.5, C-Cl in CCl (chloromethane) 83.6; formed N-C in CCC(=O)NC 93.9, H-Cl in Cl (hydrogen chloride) 103.0; ΔH 195.1 - 196.9 = -1.8 kcal/mol